## Vibrations (calculated, gas phase, harmonic)

### CO[C@](O)(CO)[S@@](C)=O, C4H10O4S

Vibrational wavenumbers, cm⁻¹: 77, 98, 120, 169, 188, 234, 272, 290, 311, 324, 352, 375, 430, 447, 523, 589, 667, 714, 730, 842, 958, 969, 1020, 1063, 1080, 1102, 1156, 1182, 1210, 1232, 1263, 1329, 1376, 1426, 1467, 1472, 1477, 1485, 1507, 1516, 1517, 3040, 3049, 3050, 3119, 3151, 3158, 3163, 3167, 3354, 3822
Zero-point energy: 95.3 kcal/mol
Entropy at 298.15 K (vibrations below 60 cm^-1 counted as 60): 418.5 J/(mol K)
Rotational constants (GHz): 1.579, 1.500, 1.022

### CO[C@](O)(CO)c1ccc(Cl)cc1, C9H11ClO3

Vibrational wavenumbers, cm⁻¹: 42, 62, 103, 115, 146, 166, 204, 241, 278, 306, 324, 383, 393, 417, 442, 497, 502, 521, 569, 632, 639, 724, 736, 774, 846, 851, 912, 971, 985, 993, 1037, 1060, 1097, 1110, 1120, 1129, 1180, 1189, 1195, 1214, 1249, 1261, 1311, 1325, 1363, 1410, 1426, 1442, 1476, 1498, 1499, 1525, 1531, 1622, 1648, 3035, 3056, 3111, 3135, 3153, 3192, 3207, 3214, 3224, 3751, 3812
Zero-point energy: 119.5 kcal/mol
Entropy at 298.15 K (vibrations below 60 cm^-1 counted as 60): 467.5 J/(mol K)
Rotational constants (GHz): 1.683, 0.333, 0.324

### CO[C@](O)(COC(C)=O)C1CCC1, C9H16O4

Vibrational wavenumbers, cm⁻¹: 40, 51, 83, 95, 109, 122, 149, 182, 207, 226, 253, 304, 316, 336, 390, 427, 468, 571, 594, 604, 652, 675, 724, 763, 787, 850, 887, 923, 945, 960, 965, 997, 1023, 1041, 1068, 1074, 1098, 1104, 1141, 1182, 1190, 1210, 1227, 1245, 1259, 1266, 1268, 1281, 1294, 1309, 1334, 1368, 1402, 1422, 1468, 1476, 1480, 1482, 1487, 1490, 1492, 1508, 1517, 1522, 1775, 3030, 3061, 3063, 3067, 3068, 3077, 3082, 3104, 3117, 3128, 3142, 3143, 3144, 3150, 3184, 3671
Zero-point energy: 156.4 kcal/mol
Entropy at 298.15 K (vibrations below 60 cm^-1 counted as 60): 491.7 J/(mol K)
Rotational constants (GHz): 1.630, 0.480, 0.435

### CO[C@](O)(COC(C)=O)CC(C)=O, C8H14O5

Vibrational wavenumbers, cm⁻¹: 27, 44, 49, 65, 70, 102, 130, 170, 172, 186, 213, 228, 303, 339, 343, 354, 405, 493, 502, 540, 576, 606, 630, 647, 692, 784, 835, 885, 940, 951, 996, 1003, 1019, 1073, 1090, 1108, 1117, 1144, 1184, 1203, 1212, 1227, 1273, 1283, 1293, 1344, 1392, 1399, 1417, 1468, 1472, 1476, 1481, 1483, 1486, 1488, 1504, 1514, 1526, 1757, 1805, 3029, 3042, 3067, 3072, 3084, 3106, 3114, 3138, 3140, 3141, 3150, 3168, 3183, 3670
Zero-point energy: 139.6 kcal/mol
Entropy at 298.15 K (vibrations below 60 cm^-1 counted as 60): 519.3 J/(mol K)
Rotational constants (GHz): 1.362, 0.433, 0.402

### CO[C@](O)(COC(C)=O)[Si](C)(C)C, C8H18O4Si

Vibrational wavenumbers, cm⁻¹: 39, 45, 58, 70, 92, 118, 131, 144, 156, 167, 174, 184, 190, 200, 222, 230, 240, 284, 321, 352, 371, 380, 400, 496, 566, 606, 628, 652, 684, 699, 703, 706, 762, 771, 848, 863, 869, 872, 903, 1002, 1030, 1062, 1071, 1073, 1110, 1181, 1188, 1228, 1264, 1282, 1284, 1291, 1308, 1351, 1388, 1412, 1457, 1464, 1466, 1468, 1470, 1476, 1481, 1482, 1489, 1495, 1514, 1533, 1804, 3024, 3028, 3034, 3047, 3064, 3096, 3104, 3110, 3112, 3115, 3116, 3128, 3131, 3140, 3148, 3156, 3181, 3818
Zero-point energy: 161.4 kcal/mol
Entropy at 298.15 K (vibrations below 60 cm^-1 counted as 60): 569.3 J/(mol K)
Rotational constants (GHz): 0.947, 0.542, 0.446

### CO[C@](O)(COC(C)=O)c1ccc(N)cc1, C11H15NO4

Vibrational wavenumbers, cm⁻¹: 33, 45, 50, 53, 75, 92, 106, 161, 179, 204, 221, 279, 286, 294, 336, 373, 378, 405, 419, 455, 466, 499, 536, 581, 594, 617, 649, 650, 654, 742, 756, 835, 837, 843, 855, 950, 962, 976, 985, 1012, 1036, 1069, 1082, 1090, 1098, 1141, 1152, 1186, 1189, 1198, 1224, 1238, 1267, 1306, 1311, 1332, 1354, 1375, 1409, 1430, 1465, 1476, 1481, 1486, 1489, 1499, 1525, 1560, 1634, 1657, 1675, 1819, 3034, 3065, 3097, 3106, 3140, 3150, 3169, 3172, 3173, 3182, 3189, 3216, 3570, 3673, 3793
Zero-point energy: 159.3 kcal/mol
Entropy at 298.15 K (vibrations below 60 cm^-1 counted as 60): 544.4 J/(mol K)
Rotational constants (GHz): 1.234, 0.261, 0.254